**Bond lengths and angles of C[C@@H]1C[C@@H](NCO)N(C(=O)O)[C@@H](C(=O)CBr)CN1, calculated (isolated molecules, atoms numbered as in the SMILES, hydrogens last)**

{"bond": "C1-C2", "length_angstrom": 1.519}
{"bond": "C2-C3", "length_angstrom": 1.531}
{"bond": "C3-C4", "length_angstrom": 1.531}
{"bond": "C4-N5", "length_angstrom": 1.464}
{"bond": "N5-C6", "length_angstrom": 1.458}
{"bond": "C6-O7", "length_angstrom": 1.405}
{"bond": "C4-N8", "length_angstrom": 1.458}
{"bond": "N8-C9", "length_angstrom": 1.381}
{"bond": "C9=O10", "length_angstrom": 1.209}
{"bond": "C9-O11", "length_angstrom": 1.337}
{"bond": "N8-C12", "length_angstrom": 1.458}
{"bond": "C12-C13", "length_angstrom": 1.524}
{"bond": "C13=O14", "length_angstrom": 1.207}
{"bond": "C13-C15", "length_angstrom": 1.513}
{"bond": "C15-Br16", "length_angstrom": 1.953}
{"bond": "C12-C17", "length_angstrom": 1.519}
{"bond": "C17-N18", "length_angstrom": 1.464}
{"bond": "N18-C2", "length_angstrom": 1.467}
{"bond": "C1-H19", "length_angstrom": 1.091}
{"bond": "C1-H20", "length_angstrom": 1.090}
{"bond": "C1-H21", "length_angstrom": 1.089}
{"bond": "C2-H22", "length_angstrom": 1.099}
{"bond": "C3-H23", "length_angstrom": 1.093}
{"bond": "C3-H24", "length_angstrom": 1.093}
{"bond": "C4-H25", "length_angstrom": 1.092}
{"bond": "N5-H26", "length_angstrom": 1.011}
{"bond": "C6-H27", "length_angstrom": 1.090}
{"bond": "C6-H28", "length_angstrom": 1.092}
{"bond": "O7-H29", "length_angstrom": 0.960}
{"bond": "O11-H30", "length_angstrom": 0.983}
{"bond": "C12-H31", "length_angstrom": 1.093}
{"bond": "C15-H32", "length_angstrom": 1.083}
{"bond": "C15-H33", "length_angstrom": 1.083}
{"bond": "C17-H34", "length_angstrom": 1.096}
{"bond": "C17-H35", "length_angstrom": 1.088}
{"bond": "N18-H36", "length_angstrom": 1.010}

{"angle": "C1-C2-C3", "value_degrees": 109.6}
{"angle": "C1-C2-N18", "value_degrees": 109.8}
{"angle": "C3-C2-N18", "value_degrees": 111.6}
{"angle": "C2-C3-C4", "value_degrees": 113.8}
{"angle": "C3-C4-N5", "value_degrees": 109.7}
{"angle": "C3-C4-N8", "value_degrees": 114.1}
{"angle": "N5-C4-N8", "value_degrees": 109.1}
{"angle": "C4-N5-C6", "value_degrees": 115.2}
{"angle": "N5-C6-O7", "value_degrees": 112.2}
{"angle": "C4-N8-C9", "value_degrees": 122.5}
{"angle": "C4-N8-C12", "value_degrees": 115.7}
{"angle": "C9-N8-C12", "value_degrees": 116.4}
{"angle": "N8-C9-O10", "value_degrees": 122.0}
{"angle": "N8-C9-O11", "value_degrees": 115.8}